Enthalpies of homolysis (computed, isolated molecules, 298.15 K, from a machine-learned potential, ±1.8 kJ/mol)

ClCNCC1CC1:

| bond | radicals formed | enthalpy of homolysis (kJ/mol) |
| --- | --- | --- |
| C-Cl | [Cl] + [CH2]NCC1CC1 | 343.9 |
| C-N | [CH2]Cl + [NH]CC1CC1 | 363.7 |
| C-N | [NH]CCl + [CH2]C1CC1 | 356.0 |
| C-C | [CH2]NCCl + [CH]1CC1 | 392.6 |
| C-H | Cl[CH]NCC1CC1 + [H] | 403.7 |
| N-H | ClC[N]CC1CC1 + [H] | 421.1 |
| C-H | ClCN[CH]C1CC1 + [H] | 389.9 |
| C-H | ClCNC[C]1CC1 + [H] | 449.8 |
| C-H | ClCNCC1[CH]C1 + [H] | 456.6 |

ClCNCCl:

| bond | radicals formed | enthalpy of homolysis (kJ/mol) |
| --- | --- | --- |
| C-Cl | [Cl] + [CH2]NCCl | 327.9 |
| C-N | [CH2]Cl + [NH]CCl | 356.4 |
| C-H | Cl[CH]NCCl + [H] | 393.7 |
| N-H | ClC[N]CCl + [H] | 421.5 |

FCNCC(F)(F)F:

| bond | radicals formed | enthalpy of homolysis (kJ/mol) |
| --- | --- | --- |
| C-F | [F] + [CH2]NCC(F)(F)F | 470.3 |
| C-N | [CH2]F + [NH]CC(F)(F)F | 388.6 |
| C-N | [NH]CF + [CH2]C(F)(F)F | 364.9 |
| C-C | [CH2]NCF + F[C](F)F | 392.0 |
| C-F | FCNC[C](F)F + [F] | 535.0 |
| C-H | F[CH]NCC(F)(F)F + [H] | 416.7 |
| N-H | FC[N]CC(F)(F)F + [H] | 419.1 |
| C-H | FCN[CH]C(F)(F)F + [H] | 393.8 |

FCNCC1CC1:

| bond | radicals formed | enthalpy of homolysis (kJ/mol) |
| --- | --- | --- |
| C-F | [F] + [CH2]NCC1CC1 | 470.5 |
| C-N | [CH2]F + [NH]CC1CC1 | 386.5 |
| C-N | [NH]CF + [CH2]C1CC1 | 350.8 |
| C-C | [CH2]NCF + [CH]1CC1 | 391.6 |
| C-H | F[CH]NCC1CC1 + [H] | 415.8 |
| N-H | FC[N]CC1CC1 + [H] | 421.1 |
| C-H | FCN[CH]C1CC1 + [H] | 392.0 |
| C-H | FCNC[C]1CC1 + [H] | 449.9 |
| C-H | FCNCC1[CH]C1 + [H] | 456.3 |

FCNCF:

| bond | radicals formed | enthalpy of homolysis (kJ/mol) |
| --- | --- | --- |
| C-F | [F] + [CH2]NCF | 466.9 |
| C-N | [CH2]F + [NH]CF | 387.4 |
| C-H | F[CH]NCF + [H] | 418.6 |
| N-H | FC[N]CF + [H] | 428.1 |

FCNCc1ccccc1:

| bond | radicals formed | enthalpy of homolysis (kJ/mol) |
| --- | --- | --- |
| C-F | [F] + [CH2]NCc1ccccc1 | 470.2 |
| C-N | [CH2]F + [NH]Cc1ccccc1 | 386.8 |
| C-N | [NH]CF + [CH2]c1ccccc1 | 308.0 |
| C-C | [CH2]NCF + [c]1ccccc1 | 405.2 |
| C-H | F[CH]NCc1ccccc1 + [H] | 417.2 |
| N-H | FC[N]Cc1ccccc1 + [H] | 419.0 |
| C-H | FCN[CH]c1ccccc1 + [H] | 345.0 |
| C-H | FCNCc1[c]cccc1 + [H] | 473.6 |
| C-H | FCNCc1c[c]ccc1 + [H] | 470.7 |
| C-H | FCNCc1cc[c]cc1 + [H] | 472.1 |

N#CCNCBr:

| bond | radicals formed | enthalpy of homolysis (kJ/mol) |
| --- | --- | --- |
| C-C | [C]#N + [CH2]NCBr | 464.5 |
| C-N | [CH2]C#N + [NH]CBr | 324.1 |
| C-N | N#CC[NH] + [CH2]Br | 369.2 |
| C-Br | [CH2]NCC#N + [Br] | 283.8 |
| C-H | N#C[CH]NCBr + [H] | 355.6 |
| N-H | N#CC[N]CBr + [H] | 420.4 |
| C-H | N#CCN[CH]Br + [H] | 408.1 |

N#CCNCC(N)=O:

| bond | radicals formed | enthalpy of homolysis (kJ/mol) |
| --- | --- | --- |
| C-C | [C]#N + [CH2]NCC(N)=O | 466.8 |
| C-N | [CH2]C#N + [NH]CC(N)=O | 306.3 |
| C-N | N#CC[NH] + [CH2]C(N)=O | 345.8 |
| C-C | [CH2]NCC#N + N[C]=O | 342.5 |
| C-N | N#CCNC[C]=O + [NH2] | 419.1 |
| C-H | N#C[CH]NCC(N)=O + [H] | 347.5 |
| N-H | N#CC[N]CC(N)=O + [H] | 403.2 |
| C-H | N#CCN[CH]C(N)=O + [H] | 351.3 |
| N-H | N#CCNCC([NH])=O + [H] | 477.1 |